Reaction energies, computed (isolated molecules, 298.15 K, ±0.8 kcal/mol)

reaction	type	heat of reaction (kcal/mol)	ΔG (kcal/mol)
CC(=O)Oc1nc(C(C)=O)co1 + methanol, CO -> COC(C)(O)c1coc(OC(C)=O)n1	addition of methanol to the carbonyl group	-7.3	6.1
CC(=O)Oc1nc(C(F)(F)F)co1 + chlorine, ClCl -> CC(=O)Oc1nc(C(F)(F)F)c(Cl)o1 + hydrogen chloride, Cl	chlorination of the aromatic ring	-23.2	-22.6
CC(=O)Oc1nc(C(N)=O)co1 + chlorine, ClCl -> NC(=O)c1coc(OC(=O)CCl)n1 + hydrogen chloride, Cl	chlorination of a saturated carbon	-21.5	-20.6
CC(=O)Oc1nc(C)co1 + chlorine, ClCl -> CC(=O)Oc1nc(C)c(Cl)o1 + hydrogen chloride, Cl	chlorination of the aromatic ring	-25.7	-25.2